Conformers (calculated, isolated molecules, atoms numbered as in the SMILES, hydrogens last, ±0.4 kJ/mol):

COC(=O)[C@]1([N+](=O)[O-])C[C@H](C(N)=O)CS[C@H]1CN:

| conformer | shape | energy above the lowest (kJ/mol) |
| --- | --- | --- |
| 1 | C1-O2-C3-O4 8°; O2-C3-C5-N6 7°; C3-C5-N6-O7 -96°; C9-C10-C11-N12 93°; C10-C11-N12-H25 -175°; C3 on C5 equatorial; N6 on C5 axial; C11 on C10 equatorial; C17 on C16 equatorial | 0.0 |
| 2 | C1-O2-C3-O4 1°; O2-C3-C5-N6 12°; C3-C5-N6-O7 -106°; C9-C10-C11-N12 119°; C10-C11-N12-H25 -177°; C3 on C5 equatorial; N6 on C5 axial; C11 on C10 equatorial; C17 on C16 equatorial | 3.4 |
| 3 | C1-O2-C3-O4 -1°; O2-C3-C5-N6 -170°; C3-C5-N6-O7 -104°; C9-C10-C11-N12 115°; C10-C11-N12-H25 -7°; C3 on C5 equatorial; N6 on C5 axial; C11 on C10 equatorial; C17 on C16 equatorial | 4.2 |
| 4 | C1-O2-C3-O4 -1°; O2-C3-C5-N6 -171°; C3-C5-N6-O7 -102°; C9-C10-C11-N12 96°; C10-C11-N12-H25 -2°; C3 on C5 equatorial; N6 on C5 axial; C11 on C10 equatorial; C17 on C16 equatorial | 4.3 |
| 5 | C1-O2-C3-O4 -4°; O2-C3-C5-N6 58°; C3-C5-N6-O7 43°; C9-C10-C11-N12 -127°; C10-C11-N12-H25 32°; C3 on C5 axial; N6 on C5 equatorial; C11 on C10 axial; C17 on C16 axial | 6.9 |

COC(=O)[C@]1([N+](=O)[O-])C[C@@H](C(N)=O)CS[C@@H]1CN:

| conformer | shape | energy above the lowest (kJ/mol) |
| --- | --- | --- |
| 1 | C1-O2-C3-O4 -3°; O2-C3-C5-N6 -74°; C3-C5-N6-O7 168°; C9-C10-C11-N12 -90°; C10-C11-N12-H25 3°; C3 on C5 axial; N6 on C5 equatorial; C11 on C10 equatorial; C17 on C16 equatorial | 0.0 |
| 2 | C1-O2-C3-O4 2°; O2-C3-C5-N6 102°; C3-C5-N6-O7 -24°; C9-C10-C11-N12 -94°; C10-C11-N12-H25 4°; C3 on C5 axial; N6 on C5 equatorial; C11 on C10 equatorial; C17 on C16 equatorial | 4.6 |
| 3 | C1-O2-C3-O4 2°; O2-C3-C5-N6 105°; C3-C5-N6-O7 159°; C9-C10-C11-N12 -118°; C10-C11-N12-H25 5°; C3 on C5 axial; N6 on C5 equatorial; C11 on C10 equatorial; C17 on C16 equatorial | 6.7 |
| 4 | C1-O2-C3-O4 7°; O2-C3-C5-N6 -34°; C3-C5-N6-O7 -56°; C9-C10-C11-N12 -108°; C10-C11-N12-H25 3°; C3 on C5 axial; N6 on C5 equatorial; C11 on C10 equatorial; C17 on C16 equatorial | 8.3 |
| 5 | C1-O2-C3-O4 2°; O2-C3-C5-N6 103°; C3-C5-N6-O7 160°; C9-C10-C11-N12 -95°; C10-C11-N12-H25 3°; C3 on C5 axial; N6 on C5 equatorial; C11 on C10 equatorial; C17 on C16 equatorial; hydrogen bond N18-H···O4 2.13 Å | 9.1 |